**Computed reaction energies (gas phase, 298.15 K, ±0.5 to 1 kcal/mol)**

| reaction | ΔH (kcal/mol) | Gibbs energy of reaction (kcal/mol) |
| --- | --- | --- |
| CC(=O)OC1CC(Cc2ccccc2)C(=O)O1 + O ⇌ CC(=O)O + O=C1OC(O)CC1Cc1ccccc1 | -0.5 | -2.0 |
| CC(=O)OC1CC(Cc2ccccc2)C(=O)O1 + ClCl ⇌ CC(=O)OC1CC(Cc2ccc(Cl)cc2)C(=O)O1 + Cl | -28.8 | -28.4 |
| CC(=O)OC1CC(Cc2ccccc2)C(=O)O1 + C ⇌ CC(=O)OC1CC(C)C(=O)O1 + Cc1ccccc1 | 3.2 | -0.5 |
| CC(=O)OC1CC(Cc2ccccc2)C(=O)O1 + O[N+](=O)[O-] ⇌ CC(=O)OC1CC(Cc2ccc([N+](=O)[O-])cc2)C(=O)O1 + O | -30.4 | -28.7 |
| COC(=O)C(C)CCCc1ccccc1 + C ⇌ CCCC(C)C(=O)OC + Cc1ccccc1 | 3.1 | -0.9 |
| COC(=O)C(C)CCCc1ccccc1 + ClCl ⇌ COC(=O)C(C)CCCc1cccc(Cl)c1 + Cl | -29.6 | -28.9 |
| COC(=O)C(C)CCCc1ccccc1 + O ⇌ CC(CCCc1ccccc1)C(=O)O + CO | 4.9 | 3.2 |
| COC(=O)C(C)CCCc1ccccc1 + O[N+](=O)[O-] ⇌ COC(=O)C(C)CCCc1ccc([N+](=O)[O-])cc1 + O | -31.3 | -30.3 |
| O=C(O)C1OC2NCNC2S1 ⇌ C1NC2OCSC2N1 + O=C=O | -7.1 | -17.8 |
| O=C(O)C1OC2NCNC2S1 + OO ⇌ O=C(O)C1OC2NCNC2S1=O + O | -48.4 | -46.4 |
| O=C(O)C1OC2NCNC2S1 + C ⇌ CC1OC2NCNC2S1 + O=CO | 4.1 | 2.1 |
| O=C(O)C1OC2NCNC2S1 + ClCl ⇌ O=C(O)C1(Cl)OC2NCNC2S1 + Cl | -26.2 | -26.0 |
| CSc1cnc(OC(C)=O)nc1 + ClCl ⇌ CSc1cnc(OC(=O)CCl)nc1 + Cl | -22.6 | -21.6 |
| CSc1cnc(OC(C)=O)nc1 + ClCl ⇌ CSc1cnc(OC(C)=O)nc1Cl + Cl | -29.8 | -29.1 |
| CSc1cnc(OC(C)=O)nc1 + OO ⇌ CC(=O)Oc1ncc(S(C)=O)cn1 + O | -48.9 | -47.4 |
| CSc1cnc(OC(C)=O)nc1 + C ⇌ CC + CSc1cnc(OC=O)nc1 | 10.6 | 10.4 |
| NCC(Br)CO + N ⇌ NCC(N)CO + Br | 3.9 | 4.7 |
| NCC(Br)CO + C ⇌ CCN + OCCBr | 6.7 | 4.1 |
| NCC(Br)CO + Cl ⇌ NCC(Cl)CO + Br | 2.0 | 2.0 |
| NCC(Br)CO + ClCl ⇌ NCC(Br)C(O)Cl + Cl | -33.4 | -32.6 |
| OCCC1CCC(OC(F)(F)F)C1 ⇌ O=CCC1CCC(OC(F)(F)F)C1 + [H][H] | 16.2 | 7.6 |
| OCCC1CCC(OC(F)(F)F)C1 + C ⇌ CCC1CCC(OC(F)(F)F)C1 + CO | 5.7 | 3.3 |
| OCCC1CCC(OC(F)(F)F)C1 + ClCl ⇌ OCCC1CCC(OC(F)(F)F)C1Cl + Cl | -30.8 | -30.0 |
| OCCC1CCC(OC(F)(F)F)C1 + ClCl ⇌ OCCC1CC(Cl)C(OC(F)(F)F)C1 + Cl | -29.7 | -29.2 |
| Clc1ccn[nH]1 + O[N+](=O)[O-] ⇌ O=[N+]([O-])c1cc(Cl)[nH]n1 + O | -25.3 | -24.1 |
| Clc1ccn[nH]1 + O[N+](=O)[O-] ⇌ O=[N+]([O-])c1cn[nH]c1Cl + O | -24.6 | -23.3 |
| Clc1ccn[nH]1 + ClCl ⇌ Clc1cn[nH]c1Cl + Cl | -24.9 | -24.6 |
| Clc1ccn[nH]1 + ClCl ⇌ Clc1cc(Cl)[nH]n1 + Cl | -27.2 | -26.7 |
| COCCC(=O)NCC1CO1 + C ⇌ CC(=O)NCC1CO1 + CCOC | 3.3 | 0.3 |
| COCCC(=O)NCC1CO1 + C ⇌ CC1CO1 + CNC(=O)CCOC | 4.3 | 1.5 |
| COCCC(=O)NCC1CO1 + O ⇌ COCCC(=O)O + NCC1CO1 | 7.4 | 5.8 |
| COCCC(=O)NCC1CO1 + ClCl ⇌ COCC(Cl)C(=O)NCC1CO1 + Cl | -27.5 | -26.9 |
| OCC(CO)CCc1ccccc1 + ClCl ⇌ OCC(CO)CCc1ccc(Cl)cc1 + Cl | -29.4 | -28.7 |
| OCC(CO)CCc1ccccc1 + ClCl ⇌ OCC(CO)CC(Cl)c1ccccc1 + Cl | -30.8 | -29.8 |
| OCC(CO)CCc1ccccc1 ⇌ O=CC(CO)CCc1ccccc1 + [H][H] | 16.0 | 7.5 |
| OCC(CO)CCc1ccccc1 + ClCl ⇌ OCC(CCc1ccccc1)C(O)Cl + Cl | -35.8 | -34.3 |
| OCC1CCN(CO)C1 ⇌ O=CC1CCN(CO)C1 + [H][H] | 19.1 | 9.7 |
| OCC1CCN(CO)C1 + ClCl ⇌ OCN1CCC(Cl)(CO)C1 + Cl | -31.5 | -30.9 |
| OCC1CCN(CO)C1 + C ⇌ CC1CCN(CO)C1 + CO | 7.9 | 5.2 |
| OCC1CCN(CO)C1 ⇌ O=CN1CCC(CO)C1 + [H][H] | 2.5 | -6.8 |
| COc1cc2cccc(CN)c2[nH]1 + ClCl ⇌ NCc1cccc2cc(OCCl)[nH]c12 + Cl | -29.2 | -28.4 |
| COc1cc2cccc(CN)c2[nH]1 + ClCl ⇌ COc1cc2cc(Cl)cc(CN)c2[nH]1 + Cl | -29.9 | -29.5 |
| COc1cc2cccc(CN)c2[nH]1 + O[N+](=O)[O-] ⇌ COc1[nH]c2c(CN)cccc2c1[N+](=O)[O-] + O | -28.7 | -27.1 |
| CP(C)c1cnn[nH]1 + ClCl ⇌ CP(CCl)c1cnn[nH]1 + Cl | -27.3 | -26.4 |
| CP(C)c1cnn[nH]1 + ClCl ⇌ CP(C)c1[nH]nnc1Cl + Cl | -27.4 | -26.6 |
| CP(C)c1cnn[nH]1 + O[N+](=O)[O-] ⇌ CP(C)c1[nH]nnc1[N+](=O)[O-] + O | -25.2 | -23.2 |